## Electron affinities of radicals, calculated (gas phase, 298.15 K, ±2 kJ/mol)

{"radical": "C=C(COC=CB([O])O)c1ccncc1", "anion": "C=C(COC=CB([O-])O)c1ccncc1", "electron_affinity_kj_per_mol": 313}
{"radical": "[CH2]C(=O)C=COCC(=C)C(N)=O", "anion": "C=C(COC=CC([CH2-])=O)C(N)=O", "electron_affinity_kj_per_mol": 248}
{"radical": "C=C(COC=CC(C)=O)C([NH])=O", "anion": "C=C(COC=CC(C)=O)C([NH-])=O", "electron_affinity_kj_per_mol": 323}
{"radical": "[CH2]C(=O)C=COCC(=C)CC(=O)O", "anion": "C=C(COC=CC([CH2-])=O)CC(=O)O", "electron_affinity_kj_per_mol": 196}
{"radical": "C=C([CH]C(=O)O)COC=CC(C)=O", "anion": "C=C([CH-]C(=O)O)COC=CC(C)=O", "electron_affinity_kj_per_mol": 224}
{"radical": "C=C(COC=CC(C)=O)CC([O])=O", "anion": "C=C(COC=CC(C)=O)CC(=O)[O-]", "electron_affinity_kj_per_mol": 395}
{"radical": "[CH2]C(=O)C=COCC(=C)CC(C)=O", "anion": "C=C(COC=CC([CH2-])=O)CC(C)=O", "electron_affinity_kj_per_mol": 196}
{"radical": "C=C([CH]C(C)=O)COC=CC(C)=O", "anion": "C=C([CH-]C(C)=O)COC=CC(C)=O", "electron_affinity_kj_per_mol": 226}
{"radical": "[CH2]C(=O)CC(=C)COC=CC(C)=O", "anion": "C=C(COC=CC(C)=O)CC([CH2-])=O", "electron_affinity_kj_per_mol": 245}